**Bonds broken and formed (computed, isolated molecules, 298.15 K, bond dissociation enthalpies in kJ/mol, ±2 kJ/mol)**

C#Cc1nccc(S)n1 + Cl (hydrogen chloride) -> C#Cc1nc(S)cc(Cl)n1 + [H][H] (hydrogen)
Broken: C-H in C#Cc1nccc(S)n1 449.3, Cl-H in Cl (hydrogen chloride) 431.1
Formed: C-Cl in C#Cc1nc(S)cc(Cl)n1 386.2, H-H in [H][H] (hydrogen) 435.4
ΔH = 880.4 - 821.6 = 58.8 kJ/mol